Heats of reaction (calculated, gas phase, 298.15 K, machine-learned potential, ±0.04 eV)

{"reaction": "N#Cc1cccc(NC(=O)CC(=O)O)c1 + methane, C → CCC(=O)Nc1cccc(C#N)c1 + formic acid, O=CO", "type": "exchange of groups with methane", "reaction_enthalpy_ev": 0.416}
{"reaction": "N#Cc1cccc(NC(=O)CC(=O)O)c1 + nitric acid, O[N+](=O)[O-] → N#Cc1cc(NC(=O)CC(=O)O)ccc1[N+](=O)[O-] + water, O", "type": "nitration of the aromatic ring with nitric acid", "reaction_enthalpy_ev": -1.053}
{"reaction": "N#Cc1cccc(NC(=O)CC(=O)O)c1 + methylamine, CN → CNC(=O)CC(=O)Nc1cccc(C#N)c1 + water, O", "type": "condensation of the acid with methylamine", "reaction_enthalpy_ev": -0.408}
{"reaction": "N#Cc1cccc(NC(=O)CC(=O)O)c1 + chlorine, ClCl → N#Cc1ccc(Cl)c(NC(=O)CC(=O)O)c1 + hydrogen chloride, Cl", "type": "chlorination of the aromatic ring", "reaction_enthalpy_ev": -1.240}
{"reaction": "N#Cc1cccc(NC(=O)CC(=O)O)c1 + methane, C → CC(=O)Nc1cccc(C#N)c1 + acetic acid, CC(=O)O", "type": "exchange of groups with methane", "reaction_enthalpy_ev": 0.104}
{"reaction": "N#Cc1cccc(NC(=O)CC(=O)O)c1 + water, O → N#Cc1cccc(N)c1 + malonic acid, O=C(O)CC(=O)O", "type": "hydrolysis of the C(=O)-N bond", "reaction_enthalpy_ev": 0.204}
{"reaction": "N#Cc1cccc(NC(=O)CC(=O)O)c1 + nitric acid, O[N+](=O)[O-] → N#Cc1cc(NC(=O)CC(=O)O)cc([N+](=O)[O-])c1 + water, O", "type": "nitration of the aromatic ring with nitric acid", "reaction_enthalpy_ev": -1.208}
{"reaction": "N#Cc1cccc(NC(=O)CC(=O)O)c1 + chlorine, ClCl → N#Cc1cccc(NC(=O)C(Cl)C(=O)O)c1 + hydrogen chloride, Cl", "type": "chlorination of a saturated carbon", "reaction_enthalpy_ev": -0.914}